Calculated conformers (gas phase, atoms numbered as in the SMILES, hydrogens last, ±0.004 eV)

O=C(c1ccc2cncnc2c1)[C@H]1OCC[C@H]1/C=N/O:

| conformer | shape | energy above the lowest (eV) |
| --- | --- | --- |
| 1 | O1-C2-C3-C4 4°; O1-C2-C13-O14 -29°; C16-C17-C18-N19 -134°; C18-N19-O20-H33 178° | 0.000 |
| 2 | O1-C2-C3-C4 6°; O1-C2-C13-O14 -23°; C16-C17-C18-N19 -128°; C18-N19-O20-H33 180° | 0.043 |
| 3 | O1-C2-C3-C4 15°; O1-C2-C13-O14 -145°; C16-C17-C18-N19 5°; C18-N19-O20-H33 180° | 0.049 |
| 4 | O1-C2-C3-C4 167°; O1-C2-C13-O14 -106°; C16-C17-C18-N19 -129°; C18-N19-O20-H33 -179° | 0.057 |

O=C(c1ccc2ncnnc2n1)c1ncnc(CCO)c1Cl:

| conformer | shape | energy above the lowest (eV) |
| --- | --- | --- |
| 1 | O1-C2-C3-C4 1°; O1-C2-C13-N14 -77°; N16-C17-C18-C19 -9°; C17-C18-C19-O20 66°; C18-C19-O20-H31 -67°; hydrogen bond O20-H···N16 2.14 Å | 0.000 |
| 2 | O1-C2-C3-C4 1°; O1-C2-C13-N14 77°; N16-C17-C18-C19 -10°; C17-C18-C19-O20 67°; C18-C19-O20-H31 -67°; hydrogen bond O20-H···N16 2.15 Å | 0.006 |
| 3 | O1-C2-C3-C4 -9°; O1-C2-C13-N14 99°; N16-C17-C18-C19 -10°; C17-C18-C19-O20 67°; C18-C19-O20-H31 -67°; hydrogen bond O20-H···N16 2.15 Å | 0.014 |
| 4 | O1-C2-C3-C4 1°; O1-C2-C13-N14 -77°; N16-C17-C18-C19 -92°; C17-C18-C19-O20 -179°; C18-C19-O20-H31 -179° | 0.111 |
| 5 | O1-C2-C3-C4 1°; O1-C2-C13-N14 -78°; N16-C17-C18-C19 0°; C17-C18-C19-O20 179°; C18-C19-O20-H31 180° | 0.118 |

O=C(c1ccc[nH]1)[C@]12CCCC[C@H]1CCOC2:

| conformer | shape | energy above the lowest (eV) |
| --- | --- | --- |
| 1 | O1-C2-C3-C4 168°; O1-C2-C8-C9 70°; C2 on C8 equatorial; C17 on C8 axial; C14 on C13 equatorial; C2 on C8 axial; C9 on C8 equatorial; C12 on C13 axial | 0.000 |
| 2 | O1-C2-C3-C4 169°; O1-C2-C8-C9 -104°; C2 on C8 equatorial; C17 on C8 axial; C14 on C13 equatorial; C2 on C8 axial; C9 on C8 equatorial; C12 on C13 axial | 0.024 |
| 3 | O1-C2-C3-C4 178°; O1-C2-C8-C9 -117° | 0.167 |
| 4 | O1-C2-C3-C4 -175°; O1-C2-C8-C9 -5° | 0.177 |
| 5 | O1-C2-C3-C4 -170°; O1-C2-C8-C9 -15° | 0.209 |

O=C(c1ccc[nH]1)c1[nH]ncc1C(F)(F)F:

| conformer | shape | energy above the lowest (eV) |
| --- | --- | --- |
| 1 | O1-C2-C3-C4 165°; O1-C2-C8-N9 -30°; C11-C12-C13-F14 -92° | 0.000 |
| 2 | O1-C2-C3-C4 167°; O1-C2-C8-N9 150°; C11-C12-C13-F14 -107° | 0.039 |
| 3 | O1-C2-C3-C4 -12°; O1-C2-C8-N9 -29°; C11-C12-C13-F14 -96° | 0.100 |
| 4 | O1-C2-C3-C4 16°; O1-C2-C8-N9 -143°; C11-C12-C13-F14 -135° | 0.251 |

O=C(c1ccc[nH]1)c1n[nH]c2ncccc12:

| conformer | shape | energy above the lowest (eV) |
| --- | --- | --- |
| 1 | O1-C2-C3-C4 -179°; O1-C2-C8-N9 -180° | 0.000 |
| 2 | O1-C2-C3-C4 170°; O1-C2-C8-N9 -40° | 0.211 |

O=C(c1cccc(Cl)c1)[C@H](OC(F)(F)F)c1nnn[nH]1:

| conformer | shape | energy above the lowest (eV) |
| --- | --- | --- |
| 1 | O1-C2-C3-C4 167°; O1-C2-C10-O11 24°; C2-C10-O11-C12 88°; C10-O11-C12-F13 -174°; C2-C10-C16-N17 -103° | 0.000 |
| 2 | O1-C2-C3-C4 170°; O1-C2-C10-O11 23°; C2-C10-O11-C12 90°; C10-O11-C12-F13 -51°; C2-C10-C16-N17 -97° | 0.001 |
| 3 | O1-C2-C3-C4 -12°; O1-C2-C10-O11 24°; C2-C10-O11-C12 88°; C10-O11-C12-F13 67°; C2-C10-C16-N17 -102° | 0.014 |
| 4 | O1-C2-C3-C4 -11°; O1-C2-C10-O11 24°; C2-C10-O11-C12 89°; C10-O11-C12-F13 -173°; C2-C10-C16-N17 -97° | 0.015 |
| 5 | O1-C2-C3-C4 7°; O1-C2-C10-O11 93°; C2-C10-O11-C12 157°; C10-O11-C12-F13 -57°; C2-C10-C16-N17 -135° | 0.022 |